Interaction energies of NCC(Cl)Cl and c1cnc[nH]1, N···H (calculated, gas phase, molecules kept rigid in the shapes that they have in contact, zero with the same shapes far apart, machine-learned potential, ±0.1 kcal/mol):

distance (Å): interaction energy (kcal/mol)
- 1.59: -3.0
- 1.79: -6.8
- 1.99: -7.7
- 2.19: -7.2
- 2.39: -6.3
- 2.69: -4.8
- 2.99: -3.6
- 3.49: -2.2
- 3.99: -1.4
- 4.99: -0.6
- 5.99: -0.3
- 7.99: -0.1